## Calculated proton affinities (isolated molecules, 298.15 K, ±0.5 kcal/mol)

### COC(=O)CNCN(C)C

ion formed	atom	proton affinity (kcal/mol)
COC(=O)CNC[NH+](C)C	N	240.9
COC(=O)C[NH2+]CN(C)C	N	226.3

### Fc1cnnc(NC(C2CCC(OC(F)(F)F)S2)C(F)(F)F)c1

ion formed	atom	proton affinity (kcal/mol)
Fc1cn[nH+]c(NC(C2CCC(OC(F)(F)F)S2)C(F)(F)F)c1	N	224.3
Fc1c[nH+]nc(NC(C2CCC(OC(F)(F)F)S2)C(F)(F)F)c1	N	221.2
Fc1cnnc([NH2+]C(C2CCC(OC(F)(F)F)S2)C(F)(F)F)c1	N	201.4
Fc1cnnc(NC(C2CCC(OC(F)(F)F)[SH+]2)C(F)(F)F)c1	S	191.0

### CC(=O)O[SiH2]OCS

ion formed	atom	proton affinity (kcal/mol)
CC(=[OH+])O[SiH2]OCS	O	202.3
CC(=O)O[SiH2]OC[SH2+]	S	189.7
CC(=O)[OH+][SiH2]OCS	O	182.4